Enthalpies of homolysis, calculated (gas phase, 298.15 K, machine-learned potential, ±0.4 kcal/mol)

ClC=CCC1CC1:

bond	radicals formed	enthalpy of homolysis (kcal/mol)
C-H	Cl[C]=CCC1CC1 + [H]	109.0
C-H	ClC=CCC1[CH]C1 + [H]	108.7
C-H	ClC=[C]CC1CC1 + [H]	108.3
C-H	ClC=CC[C]1CC1 + [H]	106.6
C-C	[CH]=CCl + [CH2]C1CC1	99.5
C-Cl	[Cl] + [CH]=CCC1CC1	95.5
C-H	ClC=C[CH]C1CC1 + [H]	83.2
C-C	[CH2]C=CCl + [CH]1CC1	82.7

ClCC=CC1CC1:

bond	radicals formed	enthalpy of homolysis (kcal/mol)
C-C	[CH]=CCCl + [CH]1CC1	111.0
C-H	ClC[C]=CC1CC1 + [H]	108.8
C-H	ClCC=CC1[CH]C1 + [H]	108.2
C-H	ClCC=[C]C1CC1 + [H]	107.0
C-C	[CH2]Cl + [CH]=CC1CC1	99.0
C-H	ClCC=C[C]1CC1 + [H]	94.4
C-H	Cl[CH]C=CC1CC1 + [H]	82.0
C-Cl	[Cl] + [CH2]C=CC1CC1	67.8

FC(F)(F)CC=CCl:

bond	radicals formed	enthalpy of homolysis (kcal/mol)
C-F	[F] + F[C](F)CC=CCl	127.7
C-H	FC(F)(F)C[C]=CCl + [H]	110.6
C-H	FC(F)(F)CC=[C]Cl + [H]	109.6
C-C	[CH2]C(F)(F)F + [CH]=CCl	104.6
C-Cl	[CH]=CCC(F)(F)F + [Cl]	95.4
C-H	FC(F)(F)[CH]C=CCl + [H]	86.8
C-C	F[C](F)F + [CH2]C=CCl	84.5